Conformers, computed (isolated molecules, atoms numbered as in the SMILES, hydrogens last, ±0.4 kJ/mol):

**COc1ccc(C(CF)(OC)OC)cc1**

conformer	shape	relative energy (kJ/mol)
1	C1-O2-C3-C4 -179°; C5-C6-C7-C8 71°; C6-C7-C8-F9 66°; C6-C7-O10-C11 -174°; C6-C7-O12-C13 -61°	0.0
2	C1-O2-C3-C4 1°; C5-C6-C7-C8 -100°; C6-C7-C8-F9 66°; C6-C7-O10-C11 -65°; C6-C7-O12-C13 -173°	0.2
3	C1-O2-C3-C4 -1°; C5-C6-C7-C8 76°; C6-C7-C8-F9 65°; C6-C7-O10-C11 -65°; C6-C7-O12-C13 -173°	1.0
4	C1-O2-C3-C4 180°; C5-C6-C7-C8 -101°; C6-C7-C8-F9 -175°; C6-C7-O10-C11 -65°; C6-C7-O12-C13 -178°	4.0
5	C1-O2-C3-C4 0°; C5-C6-C7-C8 104°; C6-C7-C8-F9 56°; C6-C7-O10-C11 -179°; C6-C7-O12-C13 60°	6.4

**COc1ccc(C(CN(C)C)(OC)OC)cc1**

conformer	shape	relative energy (kJ/mol)
1	C1-O2-C3-C4 0°; C5-C6-C7-C8 111°; C6-C7-C8-N9 -50°; C7-C8-N9-C10 159°; C6-C7-O12-C13 61°	0.0
2	C1-O2-C3-C4 -179°; C5-C6-C7-C8 -98°; C6-C7-C8-N9 -56°; C7-C8-N9-C10 -90°; C6-C7-O12-C13 180°	3.1
3	C1-O2-C3-C4 179°; C5-C6-C7-C8 -81°; C6-C7-C8-N9 50°; C7-C8-N9-C10 132°; C6-C7-O12-C13 62°	3.4
4	C1-O2-C3-C4 180°; C5-C6-C7-C8 -67°; C6-C7-C8-N9 -54°; C7-C8-N9-C10 77°; C6-C7-O12-C13 59°	5.3
5	C1-O2-C3-C4 180°; C5-C6-C7-C8 -109°; C6-C7-C8-N9 53°; C7-C8-N9-C10 -77°; C6-C7-O12-C13 175°	5.9